# Enthalpies of isomers of C7H11NO2 (calculated, isolated molecules, 298.15 K, ±0.2 kcal/mol)

isomer,enthalpy above the lowest of these (kcal/mol)
O=[N+]([O-])[C@H]1CC[C@@H]1C1CC1,0.0
O=[N+]([O-])[C@H]1CC[C@H]1C1CC1,0.9